## Calculated bond strengths (gas phase, 298.15 K, from a machine-learned potential, ±0.5 kcal/mol)

### O=CCCCCCc1ccccc1

bond,radicals formed,bond dissociation enthalpy (kcal/mol)
C-C,[CH2]CCCC=O + benzyl radical ([CH2]c1ccccc1),77.7
C-C,[CH2]C=O + [CH2]CCCc1ccccc1,82.7
C-C,formyl radical ([CH]=O) + [CH2]CCCCc1ccccc1,84.0
C-H,O=CCCCC[CH]c1ccccc1 + hydrogen atom ([H]),89.0
C-C,[CH2]CC=O + [CH2]CCc1ccccc1,89.2
C-H,O=[C]CCCCCc1ccccc1 + hydrogen atom ([H]),89.4
C-C,[CH2]CCC=O + [CH2]Cc1ccccc1,89.8
C-H,O=C[CH]CCCCc1ccccc1 + hydrogen atom ([H]),90.1
C-H,O=CC[CH]CCCc1ccccc1 + hydrogen atom ([H]),98.8
C-H,O=CCCC[CH]Cc1ccccc1 + hydrogen atom ([H]),99.1
C-H,O=CCC[CH]CCc1ccccc1 + hydrogen atom ([H]),99.4
C-C,[CH2]CCCCC=O + phenyl radical ([c]1ccccc1),103.1
C-H,O=CCCCCCc1[c]cccc1 + hydrogen atom ([H]),112.3
C-H,O=CCCCCCc1c[c]ccc1 + hydrogen atom ([H]),112.3
C-H,O=CCCCCCc1cc[c]cc1 + hydrogen atom ([H]),112.7

### O=CCCCCS

bond,radicals formed,bond dissociation enthalpy (kcal/mol)
C-S,[CH2]CCCC=O + sulfanyl radical ([SH]),74.9
C-C,[CH2]C=O + [CH2]CCS,82.6
C-C,[CH2]CCC=O + [CH2]S,83.3
C-C,formyl radical ([CH]=O) + [CH2]CCCS,83.7
S-H,O=CCCCC[S] + hydrogen atom ([H]),86.6
C-C,[CH2]CC=O + [CH2]CS,88.2
C-H,O=[C]CCCCS + hydrogen atom ([H]),89.3
C-H,O=C[CH]CCCS + hydrogen atom ([H]),90.7
C-H,O=CCCC[CH]S + hydrogen atom ([H]),93.8
C-H,O=CCC[CH]CS + hydrogen atom ([H]),97.8
C-H,O=CC[CH]CCS + hydrogen atom ([H]),99.2

### O=P(O)(O)CCCCF

bond,radicals formed,bond dissociation enthalpy (kcal/mol)
C-C,[CH2]CP(=O)(O)O + [CH2]CF,90.3
C-C,[CH2]P(=O)(O)O + [CH2]CCF,90.5
C-P,O=[P](O)O + [CH2]CCCF,92.8
C-C,[CH2]CCP(=O)(O)O + [CH2]F,92.8
C-H,O=P(O)(O)C[CH]CCF + hydrogen atom ([H]),97.3
C-H,O=P(O)(O)[CH]CCCF + hydrogen atom ([H]),97.8
C-H,O=P(O)(O)CC[CH]CF + hydrogen atom ([H]),98.4
C-H,O=P(O)(O)CCC[CH]F + hydrogen atom ([H]),99.8
C-F,[CH2]CCCP(=O)(O)O + fluorine atom ([F]),113.5
O-H,[O]P(=O)(O)CCCCF + hydrogen atom ([H]),115.0
O-P,O=[P](O)CCCCF + hydroxyl radical ([OH]),121.5

### O=P(O)(O)OCCCCBr

bond,radicals formed,bond dissociation enthalpy (kcal/mol)
C-Br,[CH2]CCCOP(=O)(O)O + bromine atom ([Br]),71.5
C-C,[CH2]COP(=O)(O)O + [CH2]CBr,88.9
C-C,[CH2]CCOP(=O)(O)O + [CH2]Br,90.3
C-C,[CH2]OP(=O)(O)O + [CH2]CCBr,91.3
C-O,[O]P(=O)(O)O + [CH2]CCCBr,93.9
C-H,O=P(O)(O)OCC[CH]CBr + hydrogen atom ([H]),94.2
C-H,O=P(O)(O)OCCC[CH]Br + hydrogen atom ([H]),98.4
C-H,O=P(O)(O)O[CH]CCCBr + hydrogen atom ([H]),98.5
C-H,O=P(O)(O)OC[CH]CCBr + hydrogen atom ([H]),99.1
O-P,O=[P](O)O + [O]CCCCBr,113.4
O-H,[O]P(=O)(O)OCCCCBr + hydrogen atom ([H]),114.3
O-P,O=[P](O)OCCCCBr + hydroxyl radical ([OH]),122.2

### O=P(O)(O)OCCCCCc1ccccc1

bond,radicals formed,bond dissociation enthalpy (kcal/mol)
C-C,[CH2]CCCOP(=O)(O)O + benzyl radical ([CH2]c1ccccc1),81.1
C-H,O=P(O)(O)OCCCC[CH]c1ccccc1 + hydrogen atom ([H]),92.4
C-C,[CH2]CCOP(=O)(O)O + [CH2]Cc1ccccc1,93.7
C-C,[CH2]COP(=O)(O)O + [CH2]CCc1ccccc1,94.4
C-C,[CH2]OP(=O)(O)O + [CH2]CCCc1ccccc1,94.5
C-O,[O]P(=O)(O)O + [CH2]CCCCc1ccccc1,97.7
C-H,O=P(O)(O)O[CH]CCCCc1ccccc1 + hydrogen atom ([H]),98.4
C-H,O=P(O)(O)OCCC[CH]Cc1ccccc1 + hydrogen atom ([H]),98.8
C-H,O=P(O)(O)OCC[CH]CCc1ccccc1 + hydrogen atom ([H]),99.1
C-H,O=P(O)(O)OC[CH]CCCc1ccccc1 + hydrogen atom ([H]),99.6
C-C,[CH2]CCCCOP(=O)(O)O + phenyl radical ([c]1ccccc1),106.9
C-H,O=P(O)(O)OCCCCCc1c[c]ccc1 + hydrogen atom ([H]),112.6
C-H,O=P(O)(O)OCCCCCc1cc[c]cc1 + hydrogen atom ([H]),113.1
C-H,O=P(O)(O)OCCCCCc1[c]cccc1 + hydrogen atom ([H]),113.7
O-P,O=[P](O)O + [O]CCCCCc1ccccc1,116.9
O-H,[O]P(=O)(O)OCCCCCc1ccccc1 + hydrogen atom ([H]),118.4
O-P,O=[P](O)OCCCCCc1ccccc1 + hydroxyl radical ([OH]),126.3

### O=S(=O)(O)OCCCCBr

bond,radicals formed,bond dissociation enthalpy (kcal/mol)
C-Br,[CH2]CCCOS(=O)(=O)O + bromine atom ([Br]),73.1
O-S,O=[S](=O)O + [O]CCCCBr,86.7
C-C,[CH2]COS(=O)(=O)O + [CH2]CBr,90.2
C-C,[CH2]CCOS(=O)(=O)O + [CH2]Br,91.7
C-O,[O]S(=O)(=O)O + [CH2]CCCBr,92.6
C-C,[CH2]OS(=O)(=O)O + [CH2]CCBr,94.2
O-S,O=[S](=O)OCCCCBr + hydroxyl radical ([OH]),94.7
C-H,O=S(=O)(O)OCC[CH]CBr + hydrogen atom ([H]),98.3
C-H,O=S(=O)(O)OC[CH]CCBr + hydrogen atom ([H]),99.5
C-H,O=S(=O)(O)OCCC[CH]Br + hydrogen atom ([H]),99.9
C-H,O=S(=O)(O)O[CH]CCCBr + hydrogen atom ([H]),100.2
O-H,[O]S(=O)(=O)OCCCCBr + hydrogen atom ([H]),110.0

### O=[N+]([O-])CCCCBr

bond,radicals formed,bond dissociation enthalpy (kcal/mol)
C-N,O=[N+][O-] + [CH2]CCCBr,62.5
C-Br,[CH2]CCC[N+](=O)[O-] + bromine atom ([Br]),71.7
C-C,[CH2]C[N+](=O)[O-] + [CH2]CBr,89.3
C-C,[CH2]CC[N+](=O)[O-] + [CH2]Br,90.7
C-C,[CH2][N+](=O)[O-] + [CH2]CCBr,91.4
C-H,O=[N+]([O-])[CH]CCCBr + hydrogen atom ([H]),97.0
C-H,O=[N+]([O-])CC[CH]CBr + hydrogen atom ([H]),97.0
C-H,O=[N+]([O-])CCC[CH]Br + hydrogen atom ([H]),98.8
C-H,O=[N+]([O-])C[CH]CCBr + hydrogen atom ([H]),100.8

### O=[N+]([O-])CCCCC1CC1

bond,radicals formed,bond dissociation enthalpy (kcal/mol)
C-N,O=[N+][O-] + [CH2]CCCC1CC1,62.6
C-C,[CH2]CC[N+](=O)[O-] + [CH2]C1CC1,87.0
C-C,[CH2]C[N+](=O)[O-] + [CH2]CC1CC1,91.0
C-C,[CH2][N+](=O)[O-] + [CH2]CCC1CC1,91.1
C-H,O=[N+]([O-])CCC[CH]C1CC1 + hydrogen atom ([H]),96.2
C-H,O=[N+]([O-])[CH]CCCC1CC1 + hydrogen atom ([H]),96.7
C-C,[CH2]CCC[N+](=O)[O-] + [CH]1CC1,98.5
C-H,O=[N+]([O-])CC[CH]CC1CC1 + hydrogen atom ([H]),99.2
C-H,O=[N+]([O-])C[CH]CCC1CC1 + hydrogen atom ([H]),99.5
C-H,O=[N+]([O-])CCCC[C]1CC1 + hydrogen atom ([H]),106.5
C-H,O=[N+]([O-])CCCCC1[CH]C1 + hydrogen atom ([H]),108.8